Computed bonds broken and formed (isolated molecules, 298.15 K, bond dissociation enthalpies in kJ/mol, ±2 kJ/mol):

CC(=O)OC(Cl)CO + methane (C) -> CC(=O)OC(Cl)C(C)O + hydrogen ([H][H]); broken C-H in CC(=O)OC(Cl)CO 393, C-H in methane (C) 438; formed C-C in CC(=O)OC(Cl)C(C)O 362, H-H in hydrogen ([H][H]) 435; ΔH 831 - 797 = 34 kJ/mol

CN(C)C1CC(=O)N(C(C)(C)C)C1 + methane (C) -> trimethylamine (CN(C)C) + CC(C)(C)N1CCCC1=O; broken N-C in CN(C)C1CC(=O)N(C(C)(C)C)C1 330, C-H in methane (C) 438; formed N-C in trimethylamine (CN(C)C) 330, C-H in CC(C)(C)N1CCCC1=O 411; ΔH 768 - 741 = 27 kJ/mol